**Computed conformers of CO[C@H]1CCC[C@H](O[C@H](CS(N)(=O)=O)P(C)C)CN1 (isolated molecules, atoms numbered as in the SMILES, hydrogens last, from a machine-learned potential, ±0.4 kJ/mol)**

conformer,shape,energy above the lowest (kJ/mol)
1,C1-O2-C3-C4 64°; C6-C7-O8-C9 86°; C7-O8-C9-C10 -157°; O8-C9-C10-S11 65°; C9-C10-S11-N12 -73°; hydrogen bond N12-H···O8 2.19 Å,0.00
2,C1-O2-C3-C4 82°; C6-C7-O8-C9 157°; C7-O8-C9-C10 -130°; O8-C9-C10-S11 51°; C9-C10-S11-N12 -78°; hydrogen bond N12-H···O8 2.21 Å,8.42
3,C1-O2-C3-C4 173°; C6-C7-O8-C9 158°; C7-O8-C9-C10 -100°; O8-C9-C10-S11 70°; C9-C10-S11-N12 168°,9.41
4,C1-O2-C3-C4 167°; C6-C7-O8-C9 166°; C7-O8-C9-C10 -78°; O8-C9-C10-S11 127°; C9-C10-S11-N12 -64°,13.18
5,C1-O2-C3-C4 175°; C6-C7-O8-C9 80°; C7-O8-C9-C10 -137°; O8-C9-C10-S11 76°; C9-C10-S11-N12 168°,14.84